# Deprotonation enthalpies, computed (isolated molecules, 298.15 K, from a machine-learned potential, ±2 kJ/mol)

## N=C(CS)C1CC1

ion formed       atom  deprotonation enthalpy (kJ/mol)
N=C(C[S-])C1CC1  S     1439.5

## CC(=O)NC1CC(C(C)=O)OC1=O

ion formed                       atom  deprotonation enthalpy (kJ/mol)
CC(=O)[N-]C1CC(C(C)=O)OC1=O      N     1432.3
[CH2-]C(=O)C1CC(NC(C)=O)C(=O)O1  C     1464.1
CC(=O)N[C-]1CC(C(C)=O)OC1=O      C     1464.5
CC(=O)NC1C[C-](C(C)=O)OC1=O      C     1473.6
[CH2-]C(=O)NC1CC(C(C)=O)OC1=O    C     1511.5

## CS(=O)(=O)c1nc(F)co1

ion formed                 atom  deprotonation enthalpy (kJ/mol)
[CH2-]S(=O)(=O)c1nc(F)co1  C     1473.1